Electron affinities of radicals (computed, isolated molecules, 298.15 K, machine-learned potential, ±2 kJ/mol)

radical,anion,electron affinity (kJ/mol)
N#Cc1ccnc([NH])c1,N#Cc1ccnc([NH-])c1,258
C=CC1CCC([NH])CC1,C=CC1CCC([NH-])CC1,90